**Geometry (computed, isolated molecules, Å, at the energy minimum)**

23
C6H11NO3S2
H 2.54 -0.70 -0.03
H -1.51 0.78 -1.65
H 2.48 1.35 1.24
H 2.06 -1.36 1.56
O -1.20 -0.02 2.40
C 1.79 -0.66 0.77
C 0.53 1.28 0.27
H -2.77 -1.74 0.00
C 0.53 0.44 -2.28
H -1.60 -2.31 1.08
H 0.32 0.79 -3.28
H 1.14 0.75 2.26
O -2.73 0.80 0.60
C -0.30 0.02 -0.05
N -2.29 -1.61 0.88
C -0.72 0.04 -1.51
C 1.57 0.76 1.26
H -1.08 -0.94 -1.82
O 0.53 -1.09 0.21
S -1.72 -0.09 1.07
S 1.25 1.82 -1.33
H 1.24 -0.39 -2.33
H -0.08 2.08 0.67
SMILES: NS(=O)(=O)[C@@]12CCS[C@@H]1CCO2